**Acidities of CP(C)CC(N)=S (computed, isolated molecules, 298.15 K, machine-learned potential, ±1.8 kJ/mol)**

ion formed: atom | deprotonation enthalpy (kJ/mol)
CP(C)CC([NH-])=S: N | 1431